Bond strengths, calculated (gas phase, 298.15 K, ±0.02 eV):

**O=C(O)CC(=O)CBr**

| bond | radicals formed | bond dissociation enthalpy (eV) |
| --- | --- | --- |
| C-Br | [CH2]C(=O)CC(=O)O + [Br] | 2.738 |
| C-C | [CH2]C(=O)O + O=[C]CBr | 3.390 |
| C-C | O=[C]CC(=O)O + [CH2]Br | 3.601 |
| C-C | O=[C]O + [CH2]C(=O)CBr | 3.701 |
| C-H | O=C(O)CC(=O)[CH]Br + [H] | 3.981 |
| C-H | O=C(O)[CH]C(=O)CBr + [H] | 4.026 |
| C-O | O=[C]CC(=O)CBr + [OH] | 4.751 |
| O-H | [O]C(=O)CC(=O)CBr + [H] | 4.827 |

**O=C(O)CC(=O)CS**

| bond | radicals formed | bond dissociation enthalpy (eV) |
| --- | --- | --- |
| C-S | [CH2]C(=O)CC(=O)O + [SH] | 2.984 |
| C-C | O=[C]CC(=O)O + [CH2]S | 3.413 |
| C-C | [CH2]C(=O)O + O=[C]CS | 3.425 |
| C-H | O=C(O)CC(=O)[CH]S + [H] | 3.562 |
| C-C | O=[C]O + [CH2]C(=O)CS | 3.707 |
| S-H | O=C(O)CC(=O)C[S] + [H] | 3.787 |
| C-H | O=C(O)[CH]C(=O)CS + [H] | 4.037 |
| C-O | O=[C]CC(=O)CS + [OH] | 4.738 |
| O-H | [O]C(=O)CC(=O)CS + [H] | 4.811 |